## Conformers (computed, gas phase, atoms numbered as in the SMILES, hydrogens last, from a machine-learned potential, ±0.4 kJ/mol)

### CN(C)[C@@H]1CC(=O)N(C(C)(C)C)C1

conformer: shape, relative energy (kJ/mol)
1: C1-N2-C4-C5 -62°; C6-N8-C9-C10 179°, 0.00
2: C1-N2-C4-C5 63°; C6-N8-C9-C10 -178°, 4.87
3: C1-N2-C4-C5 55°; C6-N8-C9-C10 63°, 5.43
4: C1-N2-C4-C5 -76°; C6-N8-C9-C10 -180°, 8.82
5: C1-N2-C4-C5 -170°; C6-N8-C9-C10 179°, 11.27

### N#Cc1ccc(/N=C\c2cnccn2)cc1C(N)=O

1: C5-C6-N7-C8 119°; N7-C8-C9-C10 -29°; C15-C16-C17-N18 -168°; C16-C17-N18-H27 -177°, 0.00
2: C5-C6-N7-C8 70°; N7-C8-C9-C10 30°; C15-C16-C17-N18 -169°; C16-C17-N18-H27 -4°, 1.25
3: C5-C6-N7-C8 115°; N7-C8-C9-C10 163°; C15-C16-C17-N18 -166°; C16-C17-N18-H27 -178°, 1.98
4: C5-C6-N7-C8 111°; N7-C8-C9-C10 166°; C15-C16-C17-N18 -171°; C16-C17-N18-H27 -178°; hydrogen bond N18-H···N1 2.30 Å, 2.10

### COC[C@@H](C#N)C(C)=O

1: C1-O2-C3-C4 180°; O2-C3-C4-C5 -66°; C3-C4-C7-C8 -108°, 0.00
2: C1-O2-C3-C4 -177°; O2-C3-C4-C5 62°; C3-C4-C7-C8 -176°, 4.54
3: C1-O2-C3-C4 175°; O2-C3-C4-C5 178°; C3-C4-C7-C8 110°, 4.94
4: C1-O2-C3-C4 179°; O2-C3-C4-C5 -175°; C3-C4-C7-C8 -51°, 5.54

### NN[C@@H]1[C@@H](Br)CN[C@H]1OC(F)(F)F

1: H14-N1-N2-C3 86°; N1-N2-C3-C4 -70°; N7-C8-O9-C10 -150°; C8-O9-C10-F11 -54°, 0.00
2: H14-N1-N2-C3 31°; N1-N2-C3-C4 -172°; N7-C8-O9-C10 -92°; C8-O9-C10-F11 -68°, 0.37
3: H14-N1-N2-C3 87°; N1-N2-C3-C4 -175°; N7-C8-O9-C10 -145°; C8-O9-C10-F11 -176°, 1.71
4: H14-N1-N2-C3 82°; N1-N2-C3-C4 -179°; N7-C8-O9-C10 -89°; C8-O9-C10-F11 57°, 4.28
5: H14-N1-N2-C3 -84°; N1-N2-C3-C4 -71°; N7-C8-O9-C10 -148°; C8-O9-C10-F11 65°, 6.49